Acidities of CN1CC(CN)CC1=O (computed, gas phase, 298.15 K, ±2 kJ/mol):

{"ion_formed": "CN1CC(CN)[CH-]C1=O", "atom": "C", "deprotonation_enthalpy_kj_per_mol": 1554.4}
{"ion_formed": "CN1CC(C[NH-])CC1=O", "atom": "N", "deprotonation_enthalpy_kj_per_mol": 1615.2}